## Heats of reaction, calculated (gas phase, 298.15 K, from a machine-learned potential, ±0.03 eV)

| reaction | reaction enthalpy (eV) |
| --- | --- |
| CC(=O)OC(Cl)C#CCS + Cl = CC(=O)OCC#CCS + ClCl | 1.168 |
| C#CCS + CCC(C)(C)C = CC(C)(C)CC#CCS + C | -0.385 |